Isomers (calculated, isolated molecules, 298.15 K)

C17H25N3 (±1.3 kJ/mol)

isomer: enthalpy above the lowest of these (kJ/mol)
CCc1cccc(/N=C/[C@H]2CC[C@H]3NCNC[C@H]3C2)c1: 25
CCc1cccc(/N=C\[C@H]2CC[C@H]3NCNC[C@@H]3C2)c1: 11
CCc1cccc(/N=C/[C@H]2CC[C@@H]3NCNC[C@@H]3C2)c1: 0
CCc1cccc(/N=C\[C@H]2CC[C@H]3NCNC[C@H]3C2)c1: 26

C3H5N5O3S (±0.9 kJ/mol)

NS(=O)(=O)/C(=N/O)c1cn[nH]n1: 0
NS(=O)(=O)/C(=N\O)c1cn[nH]n1: 6

C5H9ClF3N (±1.9 kJ/mol)

NC[C@H](Cl)CCC(F)(F)F: 0
NC[C@H](CCl)CC(F)(F)F: 12
CN(C)[C@H](Cl)CC(F)(F)F: 38